**Geometry, computed (isolated molecules, Å, at the energy minimum)**

33
C13H16N4
N 0.7677 0.3014 -1.5726
C -0.9470 -1.4976 1.9052
C -0.1319 3.5740 -0.1778
C -1.2801 2.6187 0.2537
C 1.2374 -0.8927 1.2993
H 0.7984 -3.6400 -1.7305
H 1.7526 2.5335 0.2616
H 2.1645 -0.9938 0.7532
C -1.3849 0.1359 -0.8853
H -1.2553 2.4331 1.3294
H -1.2904 -2.2320 -1.9771
H -0.7518 -3.4401 0.2113
H 1.6605 -2.2020 -1.2172
C 0.1884 -1.7744 1.1365
C 1.0781 2.6911 -0.5835
C -0.9276 1.3735 -0.4976
C 0.2351 -2.9710 0.2245
C -0.2790 -1.8261 -2.0169
H -2.2581 3.0294 0.0093
H 1.8383 0.8964 2.3458
C 0.3944 1.4140 -0.9524
N -1.0754 -0.4686 2.7348
H -2.3275 -0.3717 -0.7716
H -0.4580 4.1356 -1.0532
N -0.3457 -0.4671 -1.5267
H 1.6593 3.1283 -1.3929
C 1.0546 0.1690 2.1818
H 0.9178 -3.7052 0.6582
N -0.0604 0.3853 2.8738
H -1.8168 -2.1414 1.8459
H 0.0372 -1.7990 -3.0592
C 0.6843 -2.6875 -1.2101
H 0.1212 4.2910 0.6005

Structure: c1cc(CCCn2cc3c(n2)CCC3)cnn1